## Computed reaction thermochemistry (gas phase, 298.15 K, ±4 kJ/mol)

| reaction | type | ΔH (kJ/mol) | ΔG (kJ/mol) |
| --- | --- | --- | --- |
| CCc1cccc(OCc2ccccc2)c1 + ClCl ⇌ CCc1cc(OCc2ccccc2)ccc1Cl + Cl | chlorination of the aromatic ring | -122.9 | -119.3 |
| CCc1cccc(OCc2ccccc2)c1 + ClCl ⇌ CC(Cl)c1cccc(OCc2ccccc2)c1 + Cl | chlorination of a saturated carbon | -126.6 | -122.2 |
| CCc1cccc(OCc2ccccc2)c1 + ClCl ⇌ ClCCc1cccc(OCc2ccccc2)c1 + Cl | chlorination of a saturated carbon | -121.9 | -119.0 |
| CCc1cccc(OCc2ccccc2)c1 + O[N+](=O)[O-] ⇌ CCc1cc(OCc2ccccc2)cc([N+](=O)[O-])c1 + O | nitration of the aromatic ring with nitric acid | -130.6 | -123.8 |
| CCc1cccc(OCc2ccccc2)c1 + O[N+](=O)[O-] ⇌ CCc1ccc([N+](=O)[O-])c(OCc2ccccc2)c1 + O | nitration of the aromatic ring with nitric acid | -110.2 | -104.0 |
| CCc1cccc(OCc2ccccc2)c1 + C ⇌ CC + Cc1cccc(OCc2ccccc2)c1 | exchange of groups with methane | 12.7 | 6.3 |
| CCc1cccc(OCc2ccccc2)c1 + ClCl ⇌ CCc1cccc(OCc2ccc(Cl)cc2)c1 + Cl | chlorination of the aromatic ring | -121.6 | -118.9 |